Isomers, computed (gas phase, 298.15 K):

C8H10F3NO3 (±0.2 kcal/mol)

isomer	ΔH relative to the lowest isomer listed (kcal/mol)
C=C[C@H](N/C=C\OC(F)(F)F)OC(C)=O	0.0
C=C[C@H](N/C=C/OC(F)(F)F)OC(C)=O	2.9

C11H19NO2 (±0.6 kcal/mol)

isomer	ΔH relative to the lowest isomer listed (kcal/mol)
COC(=O)[C@]12CCCC[C@@H]1CCCN2	0.0
O=[N+]([O-])[C@H]1CCCC[C@H]2CCCC[C@@H]21	59.8
CC[C@]1(OC)C[C@H]2[C@H](N1)[C@@]1(C)CO[C@@H]21	87.7